Computed positions (Å) and forces (kJ/mol/Å, ±0.9), distorted molecules. Atoms in the order of the SMILES, hydrogens last

CC(=O)O/C(CS)=N\O

Energy above the relaxed shape: 150.8 kJ/mol

{"atoms": ["C", "C", "O", "O", "C", "C", "S", "N", "O", "H", "H", "H", "H", "H", "H", "H"],
 "positions": [[1.296, -0.423, -2.2], [0.533, -0.624, -0.931], [0.075, -1.646, -0.517], [0.396, 0.579, -0.277], [-0.216, 0.535, 0.951], [-1.572, 1.134, 1.041], [-2.772, 0.311, -0.046], [0.45, -0.023, 2.206], [1.612, -0.426, 1.73], [0.744, 0.256, -2.845], [2.258, 0.033, -1.977], [1.433, -1.379, -2.692], [-1.542, 2.167, 0.694], [-1.9, 1.115, 2.075], [-2.559, -0.925, 0.418], [1.875, -0.779, 2.583]],
 "forces": [[1.2, -0.5, 2.3], [3.2, -26.0, -9.5], [4.9, 6.4, -1.4], [4.7, -10.0, 99.9], [132.1, -159.9, 493.5], [37.4, -11.7, 17.0], [-7.4, -2.8, -4.0], [-569.7, 398.1, -674.3], [248.6, -139.3, 113.5], [-0.6, 2.1, -1.9], [-0.8, -0.5, -0.7], [-0.6, 0.0, 0.1], [-4.4, 1.3, 0.1], [-0.9, 1.2, 2.3], [0.9, 0.6, -0.3], [151.4, -58.8, -36.5]]}

O=C(O)[C@@H](O)C(=O)Cc1ccc(F)cc1

Energy above the relaxed shape: 555.8 kJ/mol

{"atoms": ["O", "C", "O", "C", "O", "C", "O", "C", "C", "C", "C", "C", "F", "C", "C", "H", "H", "H", "H", "H", "H", "H", "H", "H"],
 "positions": [[1.041, 2.195, 1.565], [-0.158, 2.308, 1.599], [-0.856, 3.375, 2.167], [-1.222, 1.265, 0.878], [-2.519, 1.728, 1.156], [-1.015, 1.272, -0.609], [-1.754, 1.779, -1.462], [0.639, 0.919, -1.276], [0.665, -0.469, -0.774], [0.077, -1.588, -1.572], [0.214, -2.914, -1.196], [1.164, -3.301, 0.051], [1.296, -4.474, 0.06], [1.578, -2.14, 0.691], [1.457, -0.816, 0.281], [-1.677, 3.256, 2.108], [-0.912, 0.333, 1.316], [-2.928, 1.91, 0.244], [1.162, 1.551, -0.64], [0.44, 1.01, -2.226], [-0.679, -1.332, -2.211], [-0.203, -3.721, -1.671], [2.379, -2.574, 1.41], [1.993, 0.1, 0.883]],
 "forces": [[-149.8, 32.9, 40.3], [-136.7, 70.7, -78.2], [1207.8, 10.1, 29.6], [48.9, 191.3, 56.7], [-64.1, -33.3, -149.8], [290.3, 199.3, -396.7], [-2.9, -122.7, 253.9], [-453.7, -208.4, 659.4], [116.9, -257.0, -197.9], [128.9, -5.0, 347.1], [319.1, 219.6, 367.0], [-590.4, 1248.0, -658.5], [238.0, -887.8, 230.3], [342.5, -505.1, 237.4], [76.9, 264.6, 146.3], [-1027.0, -180.2, -97.0], [-50.2, -65.4, 14.1], [70.7, -26.1, 164.0], [148.9, 128.1, 12.7], [-35.6, 100.5, -476.3], [-140.5, 56.0, -212.8], [-111.9, -156.7, -128.1], [-105.9, 190.7, -25.9], [-120.4, -263.9, -137.6]]}

COC(=O)[C@@H](O)/C=C/C(=O)c1ccc(N)cc1

Energy above the relaxed shape: 160.0 kJ/mol

{"atoms": ["C", "O", "C", "O", "C", "O", "C", "C", "C", "O", "C", "C", "C", "C", "N", "C", "C", "H", "H", "H", "H", "H", "H", "H", "H", "H", "H", "H", "H", "H"],
 "positions": [[4.659, -0.288, -3.446], [3.743, -0.948, -2.498], [3.762, -0.558, -1.269], [4.448, 0.247, -0.737], [2.87, -1.351, -0.398], [3.01, -0.983, 0.951], [1.346, -1.2, -0.875], [0.495, -0.507, -0.06], [-0.843, -0.209, -0.56], [-1.074, -0.322, -1.763], [-1.936, 0.206, 0.323], [-1.759, 0.114, 1.744], [-2.86, 0.578, 2.544], [-4.014, 1.041, 2.053], [-5.048, 1.522, 2.928], [-4.196, 1.078, 0.687], [-3.133, 0.703, -0.19], [5.671, -0.367, -2.993], [4.417, 0.775, -3.369], [4.519, -0.746, -4.346], [2.987, -2.406, -0.598], [3.684, -0.337, 0.966], [1.148, -1.336, -1.817], [0.819, -0.178, 0.986], [-0.867, -0.144, 2.191], [-2.636, 0.559, 3.668], [-5.938, 1.44, 2.51], [-5.012, 1.122, 3.797], [-5.055, 1.478, 0.229], [-3.186, 0.762, -1.25]],
 "forces": [[52.8, 151.6, 434.9], [18.3, -29.4, -222.4], [-52.8, -118.1, 107.1], [178.8, 215.6, -4.6], [-361.7, -62.9, 4.2], [-114.0, -163.9, -60.7], [229.2, 308.4, 662.2], [158.1, -61.8, 88.6], [-83.4, -3.7, -145.3], [9.1, 4.4, 8.3], [64.3, -11.4, 228.9], [-393.9, 195.1, -166.7], [450.6, -165.5, 249.6], [-282.5, 88.6, 40.2], [167.5, 73.2, -281.2], [216.0, -40.6, -193.0], [-70.0, -6.2, 169.7], [-48.1, -24.4, -72.7], [-3.1, -16.5, -67.9], [-26.1, -93.9, -211.3], [84.2, -46.7, 38.8], [122.3, 118.1, -0.3], [-121.8, -123.2, -483.1], [-40.8, -67.1, -169.6], [149.7, -69.7, 77.7], [-72.2, 10.7, -159.8], [-90.0, -3.4, -26.6], [3.9, -106.1, 233.6], [-105.6, 36.4, -19.7], [-39.1, 12.8, -58.9]]}

CN(C)/C=C/CCCO

Energy above the relaxed shape: 52.7 kJ/mol

{"atoms": ["C", "N", "C", "C", "C", "C", "C", "C", "O", "H", "H", "H", "H", "H", "H", "H", "H", "H", "H", "H", "H", "H", "H", "H"],
 "positions": [[0.837, 2.451, -0.532], [-0.274, 1.969, 0.22], [-1.385, 2.877, 0.327], [-0.704, 0.646, 0.002], [-0.006, -0.256, -0.781], [-0.443, -1.677, -0.88], [0.527, -2.76, -0.289], [0.747, -2.613, 1.226], [1.491, -1.481, 1.6], [0.606, 2.454, -1.604], [1.076, 3.459, -0.211], [1.717, 1.789, -0.331], [-1.046, 3.817, 0.755], [-1.812, 3.133, -0.636], [-2.177, 2.481, 0.957], [-1.563, 0.351, 0.453], [0.879, 0.005, -1.297], [-0.554, -1.951, -1.952], [-1.433, -1.832, -0.407], [1.472, -2.646, -0.767], [0.18, -3.718, -0.467], [-0.231, -2.519, 1.731], [1.239, -3.405, 1.615], [1.089, -0.655, 1.226]],
 "forces": [[72.2, -70.9, -0.2], [-125.2, -113.3, 75.0], [5.6, 77.4, 17.5], [442.6, 29.1, -276.6], [-177.1, 50.0, 170.1], [-19.5, -141.7, -30.2], [4.7, 270.9, 116.6], [-237.2, 278.2, -128.1], [33.1, 151.2, -41.1], [22.0, 1.6, -13.6], [3.4, 9.6, 2.9], [-62.4, 61.3, -31.6], [4.1, 6.2, 20.1], [-22.5, -7.0, -45.5], [10.6, -13.8, 3.9], [-233.6, -58.9, 137.2], [71.0, 38.2, -37.2], [-9.6, 20.9, 47.1], [35.5, 23.3, -21.1], [86.3, -2.1, -40.9], [-88.6, -183.5, -54.0], [1.4, -41.0, -20.6], [150.0, -250.9, 109.7], [33.1, -134.6, 40.7]]}